# Reaction energies, computed (gas phase, 298.15 K, from a machine-learned potential, ±3 kJ/mol)

reaction,type,heat of reaction (kJ/mol)
O=[N+]([O-])c1cccc(CCc2ccccc2)c1 + O[N+](=O)[O-] → O=[N+]([O-])c1cccc(CCc2cccc([N+](=O)[O-])c2)c1 + O,nitration of the aromatic ring with nitric acid,-128
O=[N+]([O-])c1cccc(CCc2ccccc2)c1 + O[N+](=O)[O-] → O=[N+]([O-])c1cc(CCc2ccccc2)cc([N+](=O)[O-])c1 + O,nitration of the aromatic ring with nitric acid,-118
O=[N+]([O-])c1cccc(CCc2ccccc2)c1 + ClCl → O=[N+]([O-])c1cccc(CC(Cl)c2ccccc2)c1 + Cl,chlorination of a saturated carbon,-124
O=[N+]([O-])c1cccc(CCc2ccccc2)c1 + 3 [H][H] → Nc1cccc(CCc2ccccc2)c1 + 2 O,reduction of the nitro group with hydrogen,-456
OCCCc1cccc(-c2ccccc2)c1 + C → CCCO + Cc1cccc(-c2ccccc2)c1,exchange of groups with methane,16
OCCCc1cccc(-c2ccccc2)c1 + ClCl → OCCCc1cccc(-c2ccccc2Cl)c1 + Cl,chlorination of the aromatic ring,-120
OCCCc1cccc(-c2ccccc2)c1 → O=CCCc1cccc(-c2ccccc2)c1 + [H][H],loss of hydrogen from the alcohol,71
OCCCc1cccc(-c2ccccc2)c1 + O[N+](=O)[O-] → O=[N+]([O-])c1c(CCCO)cccc1-c1ccccc1 + O,nitration of the aromatic ring with nitric acid,-114
OCCc1cccc(Cl)c1 + ClCl → OCCc1cc(Cl)cc(Cl)c1 + Cl,chlorination of the aromatic ring,-120
OCCc1cccc(Cl)c1 + C → CCc1cccc(Cl)c1 + CO,exchange of groups with methane,27
OCCc1cccc(Cl)c1 + O[N+](=O)[O-] → O=[N+]([O-])c1cc(Cl)cc(CCO)c1 + O,nitration of the aromatic ring with nitric acid,-121
OCCc1cccc(Cl)c1 → O=CCc1cccc(Cl)c1 + [H][H],loss of hydrogen from the alcohol,78
OCc1cccc(CCBr)c1 + N → NCCc1cccc(CO)c1 + Br,exchange of bromine for amino,21
OCc1cccc(CCBr)c1 + C → CO + Cc1cccc(CCBr)c1,exchange of groups with methane,19
OCc1cccc(CCBr)c1 → O=Cc1cccc(CCBr)c1 + [H][H],loss of hydrogen from the alcohol,58
OCc1cccc(CCBr)c1 + ClCl → OCc1ccc(Cl)c(CCBr)c1 + Cl,chlorination of the aromatic ring,-126
OCc1cccc(CCC(F)(F)F)c1 + O[N+](=O)[O-] → O=[N+]([O-])c1c(CO)cccc1CCC(F)(F)F + O,nitration of the aromatic ring with nitric acid,-117
OCc1cccc(CCC(F)(F)F)c1 + ClCl → OCc1cc(Cl)cc(CCC(F)(F)F)c1 + Cl,chlorination of the aromatic ring,-125
OCc1cccc(CCC(F)(F)F)c1 + C → CC(F)(F)F + CCc1cccc(CO)c1,exchange of groups with methane,6
OCc1cccc(CCC(F)(F)F)c1 + ClCl → OC(Cl)c1cccc(CCC(F)(F)F)c1 + Cl,chlorination of a saturated carbon,-140
OCc1cccc(CCC2CC2)c1 + [H][H] → CC(C)CCc1cccc(CO)c1,opening of the three-membered ring with hydrogen,-156
OCc1cccc(CCC2CC2)c1 + O[N+](=O)[O-] → O=[N+]([O-])c1c(CO)cccc1CCC1CC1 + O,nitration of the aromatic ring with nitric acid,-121
OCc1cccc(CCC2CC2)c1 + ClCl → OCc1cccc(CCC2CC2Cl)c1 + Cl,chlorination of a saturated carbon,-121
OCc1cccc(CCC2CC2)c1 + C → CC1CC1 + CCc1cccc(CO)c1,exchange of groups with methane,15